## Computed deprotonation enthalpies (isolated molecules, 298.15 K, from a machine-learned potential, ±1.9 kJ/mol)

### NCCC=CCCN

ion formed: atom | deprotonation enthalpy (kJ/mol)
[NH-]CCC=CCCN: N | 1620.2

### NCCC=CCCc1ccccc1

[NH-]CCC=CCCc1ccccc1: N | 1647.2

### NCCC=CCCl

[NH-]CCC=CCCl: N | 1619.2